Bond lengths and angles (computed, gas phase, atoms numbered as in the SMILES, hydrogens last):

**O=C(CO)c1cc2c(cc1Br)[C@H](C(=O)OC(O)O)CN2**

| bond | length (Å) |
| --- | --- |
| O1=C2 | 1.218 |
| C2-C3 | 1.517 |
| C3-O4 | 1.399 |
| C2-C5 | 1.501 |
| C5:C6 | 1.406 |
| C6:C7 | 1.381 |
| C7:C8 | 1.396 |
| C8:C9 | 1.377 |
| C9:C10 | 1.398 |
| C10-Br11 | 1.894 |
| C8-C12 | 1.515 |
| C12-C13 | 1.507 |
| C13=O14 | 1.210 |
| C13-O15 | 1.335 |
| O15-C16 | 1.464 |
| C16-O17 | 1.355 |
| C16-O18 | 1.371 |
| C12-C19 | 1.537 |
| C19-N20 | 1.470 |
| C10:C5 | 1.400 |
| N20-C7 | 1.391 |

| angle | value (degrees) |
| --- | --- |
| O1-C2-C3 | 117.2 |
| O1-C2-C5 | 119.0 |
| C3-C2-C5 | 123.6 |
| C2-C3-O4 | 110.3 |
| C2-C5-C6 | 113.7 |
| C2-C5-C10 | 127.7 |
| C6-C5-C10 | 118.6 |
| C5-C6-C7 | 120.1 |
| C6-C7-C8 | 120.3 |
| C6-C7-N20 | 128.9 |
| C8-C7-N20 | 110.8 |
| C7-C8-C9 | 120.8 |
| C7-C8-C12 | 108.1 |
| C9-C8-C12 | 131.1 |

**O=C(CO)c1ccnnc1**

| bond | length (Å) |
| --- | --- |
| O1=C2 | 1.214 |
| C2-C3 | 1.511 |
| C3-O4 | 1.394 |
| C2-C5 | 1.491 |
| C5:C6 | 1.381 |
| C6:C7 | 1.390 |
| C7:N8 | 1.333 |
| N8:N9 | 1.331 |
| N9:C10 | 1.331 |
| C10:C5 | 1.396 |

| angle | value (degrees) |
| --- | --- |
| O1-C2-C3 | 119.7 |
| O1-C2-C5 | 121.0 |
| C3-C2-C5 | 119.3 |
| C2-C3-O4 | 111.1 |
| C2-C5-C6 | 120.3 |
| C2-C5-C10 | 123.0 |
| C6-C5-C10 | 116.7 |
| C5-C6-C7 | 116.9 |
| C6-C7-N8 | 123.8 |
| C7-N8-N9 | 119.5 |
| N8-N9-C10 | 119.3 |
| N9-C10-C5 | 123.8 |

**O=C(COB(O)ONc1nnn[nH]1)[C@H]1CCC[C@H](/C=N/O)CC1**

| bond | length (Å) |
| --- | --- |
| O1=C2 | 1.209 |
| C2-C3 | 1.527 |
| C3-O4 | 1.422 |
| O4-B5 | 1.354 |
| B5-O6 | 1.356 |
| B5-O7 | 1.379 |
| O7-N8 | 1.433 |
| N8-C9 | 1.385 |
| C9:N10 | 1.309 |
| N10:N11 | 1.366 |
| N11:N12 | 1.283 |
| N12:N13 | 1.354 |
| C2-C14 | 1.512 |
| C14-C15 | 1.527 |
| C15-C16 | 1.529 |
| C16-C17 | 1.531 |
| C17-C18 | 1.538 |
| C18-C19 | 1.495 |
| C19=N20 | 1.272 |
| N20-O21 | 1.406 |
| C18-C22 | 1.536 |
| C22-C23 | 1.525 |
| N13:C9 | 1.336 |
| C23-C14 | 1.541 |

| angle | value (degrees) |
| --- | --- |
| O1-C2-C3 | 117.3 |
| O1-C2-C14 | 123.6 |
| C3-C2-C14 | 119.0 |
| C2-C3-O4 | 114.2 |
| C3-O4-B5 | 120.6 |
| O4-B5-O6 | 122.0 |
| O4-B5-O7 | 118.5 |
| O6-B5-O7 | 119.5 |
| B5-O7-N8 | 114.4 |
| O7-N8-C9 | 108.4 |
| N8-C9-N10 | 125.6 |
| N8-C9-N13 | 124.6 |
| N10-C9-N13 | 109.5 |
| C9-N10-N11 | 104.9 |